Computed reaction enthalpies from bond strengths (gas phase, 298.15 K, bond dissociation enthalpies in kJ/mol, ±2 kJ/mol)

NCNC(=O)CBr + hydrogen peroxide (OO) -> NCNC(=O)O + OCBr
Broken: C-C in NCNC(=O)CBr 362.7, O-O in hydrogen peroxide (OO) 209.5
Formed: C-O in NCNC(=O)O 457.8, C-O in OCBr 397.4
ΔH = 572.2 - 855.2 = -283.0 kJ/mol